Geometry (computed, isolated molecules, Å, at the energy minimum)

19
C5H10N2OS
C 0.5197 0.0195 0.6558
H -0.2689 -1.8235 0.4654
H -1.2469 0.8688 1.3781
H -2.7306 -0.1459 -0.0066
H 2.3959 -1.4767 1.6712
O 1.4988 0.7288 0.8220
H -2.3139 1.5826 -1.7876
H 3.0920 -0.7873 -0.6430
H 1.6453 -3.0205 1.2272
N 0.5619 -1.3278 0.7457
N -1.7671 -0.4090 -0.1585
C 1.8195 -1.9960 0.9126
H 0.0670 2.5279 -0.0881
H -1.3506 3.1437 -1.9651
H -1.6376 -0.4804 -1.1607
C -1.5069 2.2137 -1.4398
C -0.8719 0.6048 0.3838
C -0.7333 1.8760 -0.4109
S 2.8277 -2.0985 -0.6015
SMILES: C=C[C@@H](N)C(=O)NCS

36
C10H22O2S2
H -1.8178 -0.1247 2.9996
H -1.9876 -1.3900 1.7742
C 0.0151 -0.5439 1.8723
C -0.2468 0.3115 0.5989
H 1.7215 -1.6457 1.0313
C -1.3115 -0.9588 2.5154
H -1.1276 -1.7156 3.2788
H 1.8278 0.4889 2.5168
O -0.1553 -1.4504 -2.1252
H 0.3459 1.1203 3.2440
C -1.1876 1.4861 0.8801
C 1.0942 0.7986 -1.5781
S -1.6957 2.4584 -0.5610
H 0.2282 1.2993 -2.0071
H 1.2539 1.8334 0.2616
H -3.4703 0.8477 -0.7727
H 0.6254 0.0295 -4.3757
C 0.8482 0.2124 2.9071
C 1.0622 0.8041 -0.0501
H -0.7109 2.2089 1.5448
S 1.1452 -0.8468 -2.2470
C 1.4365 -0.5674 -3.9678
H 0.8863 -2.4609 2.3482
H 1.0093 -0.4175 3.7829
C 0.7423 -1.8299 1.4699
H 2.0040 1.2825 -1.9368
O 2.2898 -1.5227 -1.7047
H -2.0718 0.3839 -1.7715
H -3.1320 1.7132 -2.2790
H -2.1013 1.1469 1.3640
H 1.4454 -1.5538 -4.4258
H 2.3980 -0.0798 -4.0986
H -0.7510 -0.3605 -0.0986
H 1.9098 0.2142 0.2948
C -2.6796 1.2177 -1.4231
H 0.1578 -2.3893 0.7382
SMILES: CSC[C@@H](CCS(C)(=O)=O)C(C)(C)C

17
C5H9ClO2
H -2.3983 1.2638 -2.6481
H -2.0940 -0.4866 -2.5076
H 3.2648 -0.4884 1.1319
C -2.3311 0.4257 -1.9645
H 1.4431 0.1360 -0.4638
C 1.2381 -0.4731 0.4117
O -0.5716 1.6789 -0.8985
H 2.0569 -0.8535 2.3663
H -0.1799 0.8377 1.3086
O -1.1566 -0.3329 -0.0829
H -0.4235 -0.8864 1.7061
Cl 1.3213 -2.1756 -0.1508
C 2.2707 -0.2389 1.4927
H -3.2826 0.2718 -1.4604
C -0.1552 -0.1814 0.9234
C -1.2609 0.6925 -0.9517
H 2.2588 0.8106 1.7876
SMILES: CC(=O)OC[C@@H](C)Cl